**Calculated tautomeric equilibria (isolated molecules, 298.15 K, ±3 kJ/mol)**

tautomer A	tautomer B	ΔH (A to B) (kJ/mol)	ΔG (A to B) (kJ/mol)
OC(=Cc1ccn(C#Cc2ccccc2)n1)C1CCSCS1	O=C(Cc1ccn(C#Cc2ccccc2)n1)C1CCSCS1	-6.8	-9.0
OC(Cc1ccn(C#Cc2ccccc2)n1)=C1CCSCS1	O=C(Cc1ccn(C#Cc2ccccc2)n1)C1CCSCS1	-24.7	-25.4
O=C(C=C1C=CN(C#Cc2ccccc2)N1)C1CCSCS1	O=C(Cc1ccn(C#Cc2ccccc2)n1)C1CCSCS1	-67.2	-66.2
OC(C=C1C=CN(C#Cc2ccccc2)N1)=C1CCSCS1	O=C(Cc1ccn(C#Cc2ccccc2)n1)C1CCSCS1	-138.5	-138.5
O=C(C=C1C=CNC=N1)C12CCCCC1CC2	O=C(Cc1ccncn1)C12CCCCC1CC2	-49.8	-49.2
OC(=Cc1ccncn1)C12CCCCC1CC2	O=C(Cc1ccncn1)C12CCCCC1CC2	9.7	6.8
O=C(C=C1C=CN=CN1)C12CCCCC1CC2	O=C(Cc1ccncn1)C12CCCCC1CC2	-2.3	-4.6
OC(=Cc1cnccn1)c1cccnn1	O=C(Cc1cnccn1)c1cccnn1	11.9	9.2
O=C(C=C1C=NC=CN1)c1cccnn1	O=C(Cc1cnccn1)c1cccnn1	-7.0	-9.9
OC(=Cc1cncnn1)Oc1ccccc1	O=C(Cc1cncnn1)Oc1ccccc1	-39.3	-43.7
O=C(C=C1C=NC=NN1)Oc1ccccc1	O=C(Cc1cncnn1)Oc1ccccc1	-2.1	-4.9
OCCC1=C(F)NC(C=C(O)C2=NCOCC2)=C(OC(F)(F)F)C1	O=C(Cc1nc(F)c(CCO)cc1OC(F)(F)F)C1CCOCN1	-103.7	-101.6
O=C(C=C1NC(F)=C(CCO)C=C1OC(F)(F)F)C1CCOCN1	O=C(Cc1nc(F)c(CCO)cc1OC(F)(F)F)C1CCOCN1	-50.1	-52.3
O=C(CC1=C(OC(F)(F)F)CC(CCO)=C(F)N1)C1=NCOCC1	O=C(Cc1nc(F)c(CCO)cc1OC(F)(F)F)C1CCOCN1	-98.7	-97.2
OCCc1cc(OC(F)(F)F)c(CC(O)=C2CCOCN2)nc1F	O=C(Cc1nc(F)c(CCO)cc1OC(F)(F)F)C1CCOCN1	-38.1	-37.6
OC(Cc1nnc[nH]1)=C1CCCCC1	O=C(Cc1nc[nH]n1)C1CCCCC1	-60.3	-61.8
OC(Cc1nc[nH]n1)=C1CCCCC1	O=C(Cc1nc[nH]n1)C1CCCCC1	-42.3	-43.6
OC(C=C1N=CNN1)=C1CCCCC1	O=C(Cc1nc[nH]n1)C1CCCCC1	-160.5	-161.8
O=C(C=C1N=CNN1)C1CCCCC1	O=C(Cc1nc[nH]n1)C1CCCCC1	-81.1	-83.6
O=C(C=C1NC=CS1)NC1CCC2COCCC2C1	O=C(Cc1nccs1)NC1CCC2COCCC2C1	-62.4	-61.4
OC(Cc1nccs1)=NC1CCC2COCCC2C1	O=C(Cc1nccs1)NC1CCC2COCCC2C1	-89.2	-91.8
OC(C=C1NC=CS1)=NC1CCC2COCCC2C1	O=C(Cc1nccs1)NC1CCC2COCCC2C1	-134.9	-134.1
OC(=Cc1nccs1)NC1CCC2COCCC2C1	O=C(Cc1nccs1)NC1CCC2COCCC2C1	-92.1	-92.9